Conformers (computed, gas phase, atoms numbered as in the SMILES, hydrogens last, ±0.4 kJ/mol)

CO[C@@H](F)Cl

conformer: shape, ΔE (kJ/mol)
1: C1-O2-C3-F4 -58°, 0.00
2: C1-O2-C3-F4 171°, 7.81
3: C1-O2-C3-F4 69°, 9.92

CC(C)(C)[C@@H]1CO[C@H]2[C@@H](CNC[C@@H]2/C=N/C=C\c2cncnn2)C1

1: C1-C2-C5-C6 73°; C12-C13-C14-N15 -2°; C14-N15-C16-C17 169°; C16-C17-C18-C19 -19°, 0.00
2: C1-C2-C5-C6 171°; C12-C13-C14-N15 123°; C14-N15-C16-C17 -179°; C16-C17-C18-C19 9°, 4.72
3: C1-C2-C5-C6 47°; C12-C13-C14-N15 128°; C14-N15-C16-C17 -174°; C16-C17-C18-C19 3°, 4.84
4: C1-C2-C5-C6 71°; C12-C13-C14-N15 -10°; C14-N15-C16-C17 180°; C16-C17-C18-C19 2°, 13.38
5: C1-C2-C5-C6 55°; C12-C13-C14-N15 9°; C14-N15-C16-C17 -176°; C16-C17-C18-C19 1°, 17.14

C=C[C@@H]1CC[C@@H](C(C)(C)C)[C@](F)(N(C)CB(O)O)C1

1: C1-C2-C3-C4 1°; C5-C6-C7-C8 -44°; C6-C11-N13-C14 -71°; C11-N13-C15-B16 -63°; N13-C15-B16-O17 129°; C2 on C3 equatorial; C7 on C6 equatorial; F12 on C11 axial; N13 on C11 equatorial, 0.00
2: C1-C2-C3-C4 -121°; C5-C6-C7-C8 -159°; C6-C11-N13-C14 -70°; C11-N13-C15-B16 -159°; N13-C15-B16-O17 -170°; C2 on C3 equatorial; C7 on C6 equatorial; F12 on C11 axial; N13 on C11 equatorial, 8.23
3: C1-C2-C3-C4 -121°; C5-C6-C7-C8 -158°; C6-C11-N13-C14 156°; C11-N13-C15-B16 -76°; N13-C15-B16-O17 -41°; C2 on C3 equatorial; C7 on C6 equatorial; F12 on C11 axial; N13 on C11 equatorial, 20.66

C=C[C@@H]1CC[C@H](C(C)(C)C)[C@@](F)(N(C)CB(O)O)C1

1: C1-C2-C3-C4 -116°; C5-C6-C7-C8 36°; C6-C11-N13-C14 164°; C11-N13-C15-B16 146°; N13-C15-B16-O17 167°; C2 on C3 equatorial; C7 on C6 axial; F12 on C11 equatorial; N13 on C11 axial; hydrogen bond O18-H···N13 2.19 Å, 0.00
2: C1-C2-C3-C4 -119°; C5-C6-C7-C8 -88°; C6-C11-N13-C14 -45°; C11-N13-C15-B16 -147°; N13-C15-B16-O17 -166°; C2 on C3 equatorial; C7 on C6 axial; F12 on C11 equatorial; N13 on C11 axial; hydrogen bond O18-H···N13 2.20 Å, 5.59
3: C1-C2-C3-C4 -15°; C5-C6-C7-C8 40°; C6-C11-N13-C14 68°; C11-N13-C15-B16 151°; N13-C15-B16-O17 161°; C2 on C3 axial; C7 on C6 equatorial; F12 on C11 axial; N13 on C11 equatorial; hydrogen bond O18-H···N13 2.24 Å, 14.49
4: C1-C2-C3-C4 -118°; C5-C6-C7-C8 35°; C6-C11-N13-C14 167°; C11-N13-C15-B16 -59°; N13-C15-B16-O17 -62°; C2 on C3 equatorial; C7 on C6 axial; F12 on C11 equatorial; N13 on C11 axial, 20.67
5: C1-C2-C3-C4 -132°; C5-C6-C7-C8 -82°; C6-C11-N13-C14 80°; C11-N13-C15-B16 -58°; N13-C15-B16-O17 85°; C2 on C3 axial; C7 on C6 equatorial; F12 on C11 axial; N13 on C11 equatorial, 25.28

C=C[C@@H]1CC[C@H](C(C)(C)C)[C@](F)(N(C)CB(O)O)C1

1: C1-C2-C3-C4 -120°; C5-C6-C7-C8 -90°; C6-C11-N13-C14 -158°; C11-N13-C15-B16 67°; N13-C15-B16-O17 -131°; C2 on C3 equatorial; C7 on C6 axial; F12 on C11 axial; N13 on C11 equatorial, 0.00
2: C1-C2-C3-C4 -123°; C5-C6-C7-C8 43°; C6-C11-N13-C14 74°; C11-N13-C15-B16 164°; N13-C15-B16-O17 153°, 18.01
3: C1-C2-C3-C4 -119°; C5-C6-C7-C8 -43°; C6-C11-N13-C14 -172°; C11-N13-C15-B16 -159°; N13-C15-B16-O17 4°; C2 on C3 equatorial; C7 on C6 axial; F12 on C11 axial; N13 on C11 equatorial, 19.60
4: C1-C2-C3-C4 -124°; C5-C6-C7-C8 -73°; C6-C11-N13-C14 69°; C11-N13-C15-B16 77°; N13-C15-B16-O17 29°, 19.68